Electron affinities of radicals (calculated, gas phase, 298.15 K, ±2 kJ/mol):

radical: anion | electron affinity (kJ/mol)
NC(=O)[C]1CCC(CF)C1: NC(=O)[C-]1CCC(CF)C1 | 138.1
[NH]C(=O)C1CCC(CF)C1: [NH-]C(=O)C1CCC(CF)C1 | 293.7